A molecule relaxed and distorted: calculated positions (Å); atoms in the order of the SMILES, hydrogens last

CC(=O)CC[C@H](OC(C)=O)[C@@H]1CO1

0.64 eV higher:
C1: at (2.28, 0.95, -2.29)
C2: at (1.07, 1.34, -1.61)
O3: at (0.86, 2.35, -0.86)
C4: at (-0.17, 0.39, -1.73)
C5: at (-1.22, 0.54, -0.69)
C6: at (-0.72, 0.16, 0.67)
O7: at (-0.56, -1.29, 0.75)
C8: at (0.74, -1.72, 0.61)
C9: at (0.81, -3.21, 0.83)
O10: at (1.64, -0.99, 0.39)
C11: at (-1.76, 0.49, 1.73)
C12: at (-1.65, 1.74, 2.49)
O13: at (-1.28, 0.52, 3.07)
H14: at (2.72, 0.11, -1.77)
H15: at (2.06, 0.69, -3.35)
H16: at (2.95, 1.77, -2.27)
H17: at (0.17, -0.65, -1.84)
H18: at (-0.61, 0.67, -2.79)
H19: at (-2.14, -0.01, -0.96)
H20: at (-1.50, 1.63, -0.65)
H21: at (0.19, 0.66, 0.94)
H22: at (1.78, -3.56, 0.68)
H23: at (0.09, -3.72, 0.17)
H24: at (0.46, -3.40, 1.87)
H25: at (-2.70, 0.00, 1.63)
H26: at (-2.60, 2.17, 2.87)
H27: at (-0.87, 2.43, 2.20)

Relaxed:
C1: at (2.27, 0.96, -2.31)
C2: at (1.01, 1.33, -1.59)
O3: at (0.92, 2.32, -0.89)
C4: at (-0.17, 0.39, -1.77)
C5: at (-1.23, 0.56, -0.70)
C6: at (-0.75, 0.16, 0.68)
O7: at (-0.54, -1.27, 0.74)
C8: at (0.72, -1.72, 0.61)
C9: at (0.78, -3.20, 0.84)
O10: at (1.66, -1.01, 0.34)
C11: at (-1.76, 0.48, 1.74)
C12: at (-1.68, 1.75, 2.46)
O13: at (-1.27, 0.52, 3.08)
H14: at (2.71, 0.10, -1.79)
H15: at (2.06, 0.66, -3.33)
H16: at (2.97, 1.78, -2.28)
H17: at (0.19, -0.63, -1.83)
H18: at (-0.60, 0.62, -2.76)
H19: at (-2.12, -0.03, -0.94)
H20: at (-1.53, 1.61, -0.65)
H21: at (0.19, 0.65, 0.93)
H22: at (1.79, -3.54, 0.69)
H23: at (0.10, -3.70, 0.17)
H24: at (0.46, -3.41, 1.86)
H25: at (-2.73, 0.00, 1.63)
H26: at (-2.58, 2.19, 2.86)
H27: at (-0.87, 2.43, 2.22)